## Conformers (calculated, gas phase, atoms numbered as in the SMILES, hydrogens last, from a machine-learned potential, ±0.1 kcal/mol)

### CC(=O)C/N=C/Cc1ccccc1

conformer: shape | ΔE (kcal/mol)
1: C1-C2-C4-N5 -25°; C2-C4-N5-C6 -124°; N5-C6-C7-C8 -116°; C6-C7-C8-C9 75° | 0.00
2: C1-C2-C4-N5 -25°; C2-C4-N5-C6 -127°; N5-C6-C7-C8 -116°; C6-C7-C8-C9 -113° | 0.00
3: C1-C2-C4-N5 -32°; C2-C4-N5-C6 -126°; N5-C6-C7-C8 -116°; C6-C7-C8-C9 -114° | 0.01
4: C1-C2-C4-N5 -29°; C2-C4-N5-C6 -128°; N5-C6-C7-C8 115°; C6-C7-C8-C9 -74° | 0.03
5: C1-C2-C4-N5 -27°; C2-C4-N5-C6 -124°; N5-C6-C7-C8 119°; C6-C7-C8-C9 -63° | 0.06

### CC(=O)C/N=C\N(C)C

1: C1-C2-C4-N5 -51°; C2-C4-N5-C6 -95°; N5-C6-N7-C8 -163° | 0.00
2: C1-C2-C4-N5 -48°; C2-C4-N5-C6 -94°; N5-C6-N7-C8 -164° | 0.04
3: C1-C2-C4-N5 -18°; C2-C4-N5-C6 -154°; N5-C6-N7-C8 -48° | 0.24
4: C1-C2-C4-N5 -18°; C2-C4-N5-C6 154°; N5-C6-N7-C8 -174° | 0.37
5: C1-C2-C4-N5 -45°; C2-C4-N5-C6 -105°; N5-C6-N7-C8 -172° | 0.58

### CC(=O)C/N=C/OC(C)=O

1: C1-C2-C4-N5 -27°; C2-C4-N5-C6 -127°; N5-C6-O7-C8 179°; C6-O7-C8-C9 179° | 0.00
2: C1-C2-C4-N5 154°; C2-C4-N5-C6 78°; N5-C6-O7-C8 -171°; C6-O7-C8-C9 -176° | 0.92

### CC(=O)C/N=C\OC(C)=O

1: C1-C2-C4-N5 163°; C2-C4-N5-C6 75°; N5-C6-O7-C8 -176°; C6-O7-C8-C9 176° | 0.00
2: C1-C2-C4-N5 -16°; C2-C4-N5-C6 -173°; N5-C6-O7-C8 178°; C6-O7-C8-C9 179° | 0.07

### CC(=O)N/C=N\CC(C)(C)C

1: C1-C2-N4-C5 -177°; C2-N4-C5-N6 -179°; C5-N6-C7-C8 179°; N6-C7-C8-C9 -60° | 0.00
2: C1-C2-N4-C5 -180°; C2-N4-C5-N6 -179°; C5-N6-C7-C8 -105°; N6-C7-C8-C9 -176° | 1.25
3: C1-C2-N4-C5 1°; C2-N4-C5-N6 -178°; C5-N6-C7-C8 -105°; N6-C7-C8-C9 -57° | 1.77

### CC(=O)N/C=N/CC1CC1

1: C1-C2-N4-C5 -179°; C2-N4-C5-N6 -180°; C5-N6-C7-C8 -114°; N6-C7-C8-C9 155° | 0.00
2: C1-C2-N4-C5 -179°; C2-N4-C5-N6 179°; C5-N6-C7-C8 117°; N6-C7-C8-C9 80° | 0.29
3: C1-C2-N4-C5 178°; C2-N4-C5-N6 179°; C5-N6-C7-C8 -121°; N6-C7-C8-C9 -81° | 0.32
4: C1-C2-N4-C5 177°; C2-N4-C5-N6 -179°; C5-N6-C7-C8 -122°; N6-C7-C8-C9 37° | 0.40
5: C1-C2-N4-C5 178°; C2-N4-C5-N6 -180°; C5-N6-C7-C8 -125°; N6-C7-C8-C9 -37° | 0.47